# Calculated isomers (gas phase, 298.15 K, machine-learned potential, ±1.2 kJ/mol)

## C3H9NOSi2

| isomer | ΔH relative to the lowest isomer listed (kJ/mol) |
| --- | --- |
| O=C1N[C@@H]([SiH3])[C@@H]1[SiH3] | 0 |
| O=C(C[SiH3])/N=C\[SiH3] | 14 |

## C14H11NO

| isomer | ΔH relative to the lowest isomer listed (kJ/mol) |
| --- | --- |
| C/C(=C\c1ccco1)c1ccc(C#N)cc1 | 0 |
| C/C(=C/c1ccco1)c1ccc(C#N)cc1 | 3 |